## Enthalpies of homolysis, computed (gas phase, 298.15 K, some bonds left out, from a machine-learned potential, ±2 kJ/mol)

### CCOC1CCC1C#N

| bond | radicals formed | enthalpy of homolysis (kJ/mol) |
| --- | --- | --- |
| C-C | [CH3] + [CH2]OC1CCC1C#N | 370 |
| C-O | [CH2]C + N#CC1CCC1[O] | 361 |
| C-O | CC[O] + N#CC1[CH]CC1 | 382 |
| C-C | CCOC1[CH]CC1 + [C]#N | 519 |
| C-H | [CH2]COC1CCC1C#N + [H] | 430 |
| C-H | C[CH]OC1CCC1C#N + [H] | 401 |
| C-H | CCO[C]1CCC1C#N + [H] | 406 |
| C-H | CCOC1[CH]CC1C#N + [H] | 427 |
| C-H | CCOC1C[CH]C1C#N + [H] | 427 |
| C-H | CCOC1CC[C]1C#N + [H] | 395 |

### NC1C=CCCC1

| bond | radicals formed | enthalpy of homolysis (kJ/mol) |
| --- | --- | --- |
| C-N | [NH2] + [CH]1C=CCCC1 | 296 |
| N-H | [NH]C1C=CCCC1 + [H] | 417 |
| C-H | N[C]1C=CCCC1 + [H] | 322 |
| C-H | NC1[C]=CCCC1 + [H] | 458 |
| C-H | NC1C=[C]CCC1 + [H] | 454 |
| C-H | NC1C=C[CH]CC1 + [H] | 350 |
| C-H | NC1C=CC[CH]C1 + [H] | 413 |
| C-H | NC1[CH]CCC=C1 + [H] | 415 |

### CSc1ccc(N)nn1

| bond | radicals formed | enthalpy of homolysis (kJ/mol) |
| --- | --- | --- |
| C-S | [CH3] + Nc1ccc([S])nn1 | 298 |
| C-S | C[S] + Nc1cc[c]nn1 | 358 |
| C-N | CSc1cc[c]nn1 + [NH2] | 441 |
| C-H | [CH2]Sc1ccc(N)nn1 + [H] | 397 |
| C-H | CSc1[c]cc(N)nn1 + [H] | 467 |
| C-H | CSc1c[c]c(N)nn1 + [H] | 464 |
| N-H | CSc1ccc([NH])nn1 + [H] | 390 |

### COc1nnoc1F

| bond | radicals formed | enthalpy of homolysis (kJ/mol) |
| --- | --- | --- |
| C-O | C[O] + Fc1[c]nno1 | 447 |
| C-H | [CH2]Oc1nnoc1F + [H] | 415 |